# Torsional profiles, computed (gas phase, the rest relaxed at each angle, atoms numbered as in the SMILES, hydrogens last, from a machine-learned potential, ±0.1 kcal/mol)

## Oc1cnco1

H7-O1-C2-C3 angle (degrees): torsional energy (kcal/mol)
0: 0.4
15: 0.5
30: 0.7
45: 1.0
60: 1.2
75: 1.2
90: 1.0
105: 0.8
120: 0.5
135: 0.3
150: 0.1
165: 0.0
180: 0.0
195: 0.0
210: 0.1
225: 0.3
240: 0.5
255: 0.8
270: 1.0
285: 1.2
300: 1.2
315: 1.0
330: 0.7
345: 0.5

## c1csc([C@@H]2CO2)c1

S3-C4-C5-C6 angle (degrees): torsional energy (kcal/mol)
0: 0.7
15: 0.4
30: 0.1
45: 0.0
60: 0.2
75: 0.8
90: 1.4
105: 1.8
120: 1.8
135: 1.6
150: 1.4
165: 1.3
180: 1.4
195: 1.2
210: 0.9
225: 0.6
240: 0.5
255: 0.7
270: 1.1
285: 1.6
300: 1.9
315: 1.9
330: 1.5
345: 1.1

## O=COCF

O1-C2-O3-C4 angle (degrees): torsional energy (kcal/mol)
0: 0.0
15: 0.4
30: 1.9
45: 4.1
60: 6.7
75: 8.9
90: 10.3
105: 10.4
120: 8.9
135: 6.6
150: 4.7
165: 3.6
180: 3.3
195: 3.6
210: 4.7
225: 6.6
240: 8.9
255: 10.4
270: 10.3
285: 8.9
300: 6.7
315: 4.1
330: 1.9
345: 0.4

## C[SiH2]CCl

C1-Si2-C3-Cl4 angle (degrees): torsional energy (kcal/mol)
0: 2.3
15: 1.9
30: 1.1
45: 0.3
60: 0.0
75: 0.4
90: 1.3
105: 2.3
120: 2.8
135: 2.5
150: 1.7
165: 0.9
180: 0.6
195: 0.9
210: 1.7
225: 2.5
240: 2.8
255: 2.3
270: 1.3
285: 0.4
300: 0.0
315: 0.3
330: 1.1
345: 1.9

## C=C(C)c1ccc(N)cc1

C1-C2-C4-C5 angle (degrees): torsional energy (kcal/mol)
0: 0.2
15: 0.0
30: 0.0
45: 0.4
60: 1.1
75: 1.9
90: 2.3
105: 2.0
120: 1.1
135: 0.4
150: 0.0
165: 0.0
180: 0.2
195: 0.0
210: 0.0
225: 0.4
240: 1.1
255: 2.0
270: 2.3
285: 1.9
300: 1.1
315: 0.4
330: 0.0
345: 0.0